# Calculated geometry (isolated molecules, Å, at the energy minimum)

34
C8H13BN4O7S
H 1.35 -0.28 0.83
H 1.72 3.63 -1.68
O -3.15 -0.16 -1.77
C 0.53 0.94 -1.52
H 1.50 0.46 -1.63
O -2.15 1.90 -2.34
H -2.89 -1.05 -1.50
C 0.33 -3.85 1.93
N 1.04 -4.87 3.64
N 1.04 -3.74 3.10
H 0.14 -1.78 -1.00
C -0.76 -1.88 1.44
N -0.13 -5.05 1.74
H 0.25 0.58 1.92
H -3.07 2.16 -2.45
C -0.59 -0.06 -1.84
C -0.74 -0.72 0.49
H 2.30 4.62 -0.32
H 0.47 1.77 -2.21
N -0.67 -1.19 -0.89
H -1.70 -0.21 0.63
C 0.40 1.42 -0.08
O 1.47 2.93 1.75
H 0.55 4.33 -0.52
O 0.18 -2.83 1.07
O -1.43 -2.00 2.42
B -2.04 0.59 -1.98
S 1.73 2.51 0.40
H -0.38 -0.49 -2.82
C 1.54 3.91 -0.65
H -0.52 2.01 0.05
O 0.31 -5.73 2.81
O 2.97 1.87 0.08
C 0.39 0.24 0.89

Structure: CS(=O)(=O)[C@H]1C[C@H](B(O)O)N[C@@H](C(=O)Oc2nnon2)C1

34
C8H13BN4O7S
O -1.09 -2.90 1.20
H 0.62 -1.12 1.41
O -0.37 -3.03 -0.94
N -3.00 -3.98 0.26
C -0.29 1.36 0.51
C -0.90 -0.03 0.33
H -0.40 4.09 1.66
H 0.40 1.62 -1.51
B 3.11 0.63 -1.37
N -1.57 -5.15 1.51
N -3.47 -5.14 0.32
O 3.74 -0.47 -1.86
O -2.55 2.28 1.42
H -1.68 4.83 0.65
H -0.14 4.33 -0.11
H -1.65 -0.21 1.10
C 1.87 0.48 -0.39
H 4.32 1.85 -2.25
O 3.55 1.87 -1.69
H 0.09 1.47 1.53
H -1.39 -0.08 -0.64
O -2.07 2.54 -1.01
H 2.29 0.52 0.62
H 3.32 -1.27 -1.52
S -1.62 2.54 0.36
C 0.83 1.60 -0.50
H 1.32 2.56 -0.34
H 0.94 -0.99 -1.48
C -0.40 -2.43 0.10
N 1.30 -0.86 -0.54
O -2.61 -5.92 1.10
C 0.21 -1.09 0.39
C -1.84 -4.00 0.99
C -0.86 4.11 0.67

Structure: CS(=O)(=O)[C@@H]1C[C@H](B(O)O)N[C@H](C(=O)Oc2nnon2)C1

31
C7H16BrN3O3S
H 3.20 2.48 -0.12
H -0.67 2.83 0.70
C 2.68 2.31 -1.06
H 1.30 -4.18 1.10
H 0.00 -1.48 -0.94
H 1.33 -3.60 -0.42
C -0.42 -0.03 0.60
N -1.64 -2.08 0.30
Br -2.20 0.44 -1.79
H -2.22 -1.90 -0.51
O 1.11 0.60 -2.23
C -0.49 2.07 -0.06
H 1.63 -1.70 0.97
H 3.40 2.20 -1.88
H -0.59 -0.07 1.68
C 0.64 1.08 0.32
H 0.29 -2.28 1.97
H 1.99 3.12 -1.29
O 2.73 -0.23 -0.54
C 0.68 -2.23 0.95
O -3.48 2.08 0.51
H -0.41 2.52 -1.04
N -2.57 1.11 0.95
H -3.73 1.82 -0.39
H -3.07 0.23 1.10
C -0.32 -1.46 0.11
H 1.24 1.34 1.18
S 1.81 0.78 -0.99
H -1.50 -3.08 0.34
C -1.51 0.92 0.05
N 0.79 -3.60 0.44

Structure: CS(=O)(=O)[C@H]1C[C@](Br)(NO)[C@H]1[C@H](N)CN

31
C7H16BrN3O3S
H 1.43 1.80 2.40
H 2.63 0.58 0.39
C -3.41 1.96 -0.77
C 0.88 -0.88 -0.73
H 0.96 -2.82 0.19
H 1.95 -3.16 -1.94
O 2.61 0.65 1.37
S -2.49 0.45 -0.79
C 1.66 -2.09 -0.22
Br 0.49 -0.90 3.20
H 3.22 -3.22 -0.93
H -4.34 1.75 -1.28
N 1.85 0.13 -1.18
N 1.34 1.27 1.54
N 2.50 -2.61 -1.30
H -1.85 0.52 2.04
C -0.08 -0.37 0.33
H 0.25 -1.22 -1.56
H 2.31 -1.77 0.60
H -0.49 1.65 -0.48
C -0.99 0.85 0.06
O -2.14 0.16 -2.15
H -1.02 2.12 1.94
O -3.21 -0.52 -0.01
H -3.60 2.25 0.26
C -1.04 1.09 1.58
H -2.85 2.73 -1.30
H 2.50 -0.35 -1.79
H 1.39 0.84 -1.72
H -0.75 -1.20 0.59
C 0.29 0.33 1.66

Structure: CS(=O)(=O)[C@H]1C[C@](Br)(NO)[C@@H]1[C@@H](N)CN

43
C16H20BrNO4S
C 1.29 -1.72 -1.70
C 0.71 -2.15 -0.35
H -3.15 -4.32 2.73
O -0.32 2.61 -1.58
H -0.91 -3.53 1.48
H -4.73 -4.20 1.90
C 3.15 5.84 -0.15
H 0.18 5.03 -1.55
C -0.68 -2.74 -0.52
H 1.35 -2.88 0.15
H -3.95 -2.72 2.51
H 4.45 4.35 0.71
C -0.14 -0.89 1.68
H 1.63 7.04 -1.09
C -1.54 -1.44 1.45
C 3.51 4.55 0.21
H -0.36 -0.56 -2.52
C 0.58 -0.39 -2.00
O -2.81 -4.87 -0.01
H -2.06 -1.48 2.40
H 1.14 -2.46 -2.48
O 1.14 1.39 -0.39
O -3.79 -2.61 -0.27
H 1.73 -0.58 0.71
S -3.02 -3.55 0.50
H -0.61 -3.73 -0.98
N 2.74 3.48 -0.02
H 3.81 6.67 0.07
C 0.71 -0.81 0.42
C -3.78 -3.70 2.09
C 1.94 6.05 -0.79
C 1.58 3.69 -0.64
C 0.30 0.24 -0.62
H -0.73 0.56 -0.52
C 1.13 4.95 -1.05
C -1.42 -2.82 0.81
H 2.36 -1.55 -1.60
H -1.28 -2.12 -1.19
H -2.10 -0.79 0.78
H 1.17 0.28 -2.61
H 0.38 -1.50 2.42
Br -0.28 0.86 2.55
C 0.69 2.52 -0.93

Structure: CS(=O)(=O)[C@H]1C[C@H]2CC[C@H](OC(=O)c3ccccn3)[C@H]2[C@@H](Br)C1

28
C7H13BrO5S2
H 0.51 0.19 1.75
H -1.99 0.45 -1.32
S 0.39 1.18 -2.63
C 0.04 0.99 -0.88
Br -1.23 2.41 1.88
H -1.77 2.18 -1.01
S 0.32 -2.16 1.68
C -0.03 -0.49 1.08
O -0.18 0.06 -3.32
C -0.37 -2.15 3.30
H -0.00 -1.16 -0.95
C -1.46 1.19 -0.71
H 1.53 -0.51 -0.36
H -2.94 0.94 0.87
H 2.60 1.81 -2.11
H 0.11 -1.39 3.89
H 0.58 1.80 -0.38
C 2.15 1.05 -2.73
O 0.02 2.51 -2.99
C 0.45 -0.37 -0.35
H -0.16 -3.14 3.71
O -1.43 -0.29 1.21
H 2.38 1.23 -3.78
O 1.74 -2.23 1.77
O -0.41 -3.09 0.87
C -1.87 0.93 0.73
H -1.44 -1.99 3.23
H 2.46 0.05 -2.45

Structure: CS(=O)(=O)[C@H]1C[C@H](Br)O[C@@H](S(C)(=O)=O)C1